Calculated bond dissociation enthalpy by substituent (isolated molecules, 298.15 K, machine-learned potential, ±0.5 kcal/mol):

substituent: molecule | product | bond dissociation enthalpy (kcal/mol)
- bromo: CC(=O)CCCCCBr | [CH2]CCC(C)=O + [CH2]CBr | 87.6
- methylthio: CSCCCCCC(C)=O | [CH2]CSC + [CH2]CCC(C)=O | 88.3
- ethyl: CCCCCCCC(C)=O | [CH2]CCC + [CH2]CCC(C)=O | 88.3
- tert-butyl: CC(=O)CCCCCC(C)(C)C | [CH2]CCC(C)=O + [CH2]CC(C)(C)C | 88.4
- aminomethyl: CC(=O)CCCCCCN | [CH2]CCC(C)=O + [CH2]CCN | 88.6
- H: CCCCCC(C)=O | [CH2]C + [CH2]CCC(C)=O | 88.6
- isopropyl: CC(=O)CCCCCC(C)C | [CH2]CCC(C)=O + [CH2]CC(C)C | 88.7
- cyclopropyl: CC(=O)CCCCCC1CC1 | [CH2]CCC(C)=O + [CH2]CC1CC1 | 88.9
- methyl: CCCCCCC(C)=O | [CH2]CC + [CH2]CCC(C)=O | 88.9
- hydroxymethyl: CC(=O)CCCCCCO | [CH2]CCC(C)=O + [CH2]CCO | 88.9
- formyl: CC(=O)CCCCCC=O | [CH2]CCC(C)=O + [CH2]CC=O | 88.9
- dimethylamino: CC(=O)CCCCCN(C)C | [CH2]CCC(C)=O + [CH2]CN(C)C | 89.2
- vinyl: C=CCCCCCC(C)=O | [CH2]CC=C + [CH2]CCC(C)=O | 89.3
- mercapto: CC(=O)CCCCCS | [CH2]CCC(C)=O + [CH2]CS | 89.4
- chloro: CC(=O)CCCCCCl | [CH2]CCC(C)=O + [CH2]CCl | 89.4
- methoxycarbonyl: COC(=O)CCCCCC(C)=O | [CH2]CC(=O)OC + [CH2]CCC(C)=O | 89.6
- methoxy: COCCCCCC(C)=O | [CH2]COC + [CH2]CCC(C)=O | 89.6
- benzyl: CC(=O)CCCCCCc1ccccc1 | [CH2]CCC(C)=O + [CH2]CCc1ccccc1 | 89.7
- phenyl: CC(=O)CCCCCc1ccccc1 | [CH2]CCC(C)=O + [CH2]Cc1ccccc1 | 89.7
- methylsulfonyl: CC(=O)CCCCCS(C)(=O)=O | [CH2]CCC(C)=O + [CH2]CS(C)(=O)=O | 89.7
- trifluoromethyl: CC(=O)CCCCCC(F)(F)F | [CH2]CCC(C)=O + [CH2]CC(F)(F)F | 90.0
- amino: CC(=O)CCCCCN | [CH2]CCC(C)=O + [CH2]CN | 90.0
- carboxy: CC(=O)CCCCCC(=O)O | [CH2]CCC(C)=O + [CH2]CC(=O)O | 90.0
- acetyl: CC(=O)CCCCCC(C)=O | [CH2]CC(C)=O + [CH2]CCC(C)=O | 90.1
- acetoxy: CC(=O)CCCCCOC(C)=O | [CH2]CCC(C)=O + [CH2]COC(C)=O | 90.3
- ethynyl: C#CCCCCCC(C)=O | C#CC[CH2] + [CH2]CCC(C)=O | 90.4
- fluoro: CC(=O)CCCCCF | [CH2]CCC(C)=O + [CH2]CF | 90.5
- hydroxy: CC(=O)CCCCCO | [CH2]CCC(C)=O + [CH2]CO | 90.8
- cyano: CC(=O)CCCCCC#N | [CH2]CCC(C)=O + [CH2]CC#N | 90.9
- nitro: CC(=O)CCCCC[N+](=O)[O-] | [CH2]CCC(C)=O + [CH2]C[N+](=O)[O-] | 91.5
- acetamido: CC(=O)CCCCCNC(C)=O | [CH2]CCC(C)=O + [CH2]CNC(C)=O | 91.8
- carbamoyl: CC(=O)CCCCCC(N)=O | [CH2]CCC(C)=O + [CH2]CC(N)=O | 91.9